Reaction enthalpies from bond strengths (calculated, isolated molecules, 298.15 K, bond dissociation enthalpies in kcal/mol, from a machine-learned potential, ±0.5 kcal/mol)

CC(=O)OCOCC#N + O (water) -> CC(=O)O (acetic acid) + N#CCOCO: ΔH 1.1 kcal/mol
  broken: C-O in CC(=O)OCOCC#N 97.2, O-H in O (water) 118.6
  formed: C-O in CC(=O)O (acetic acid) 109.3, O-H in N#CCOCO 105.4